Acidities of C#CCCC(=O)OO[N+](=O)[O-] (computed, isolated molecules, 298.15 K, ±0.02 eV)

ion formed: atom | deprotonation enthalpy (eV)
[C-]#CCCC(=O)OO[N+](=O)[O-]: C | 16.093